Vibrations, computed (gas phase, harmonic)

O=C1OC[C@@H](C(F)F)[C@@H]1CF, C6H7F3O2:

Frequencies (harmonic, cm-1): 54, 77, 98, 133, 162, 199, 239, 317, 351, 394, 541, 570, 582, 648, 715, 731, 867, 924, 972, 991, 1055, 1076, 1083, 1128, 1144, 1171, 1177, 1207, 1230, 1266, 1283, 1313, 1363, 1375, 1400, 1420, 1432, 1444, 1524, 1534, 1848, 3056, 3068, 3074, 3086, 3135, 3144, 3162
Zero-point energy: 351 kJ/mol
Entropy at 298.15 K (vibrations below 60 cm^-1 counted as 60): 418.7 J/(mol K)
Rotational constants (GHz): 1.432, 0.907, 0.636

O=C1OC[C@@H](C(F)F)[C@H]1CF, C6H7F3O2:

Frequencies (harmonic, cm-1): 71, 82, 115, 134, 153, 199, 267, 326, 363, 409, 510, 566, 576, 685, 703, 776, 838, 877, 979, 1030, 1056, 1060, 1092, 1117, 1128, 1152, 1197, 1208, 1240, 1259, 1294, 1328, 1337, 1354, 1410, 1412, 1428, 1462, 1523, 1531, 1854, 3072, 3080, 3082, 3107, 3120, 3142, 3156
Zero-point energy: 352 kJ/mol
Entropy at 298.15 K (vibrations below 60 cm^-1 counted as 60): 413.7 J/(mol K)
Rotational constants (GHz): 1.792, 0.825, 0.699

O=C1OC[C@@H](C(F)F)[C@H]1OC(F)(F)F, C6H5F5O3:

Frequencies (harmonic, cm-1): 33, 56, 68, 78, 138, 155, 180, 232, 245, 300, 372, 438, 474, 514, 538, 592, 636, 646, 672, 686, 737, 808, 859, 902, 916, 991, 1041, 1069, 1106, 1125, 1150, 1180, 1196, 1216, 1250, 1265, 1274, 1312, 1330, 1365, 1400, 1414, 1422, 1439, 1533, 1882, 3072, 3083, 3118, 3133, 3153
Zero-point energy: 322 kJ/mol
Entropy at 298.15 K (vibrations below 60 cm^-1 counted as 60): 464.4 J/(mol K)
Rotational constants (GHz): 0.967, 0.550, 0.430

O=C1OC[C@@H](C(F)F)[C@H]1c1ccc([N+](=O)[O-])cc1, C11H9F2NO4:

Frequencies (harmonic, cm-1): 30, 42, 58, 62, 85, 122, 130, 169, 202, 222, 255, 291, 317, 358, 417, 444, 476, 509, 524, 544, 601, 639, 648, 697, 704, 737, 766, 791, 838, 851, 865, 880, 886, 931, 984, 986, 999, 1036, 1044, 1070, 1108, 1120, 1126, 1135, 1167, 1202, 1205, 1220, 1241, 1253, 1284, 1322, 1345, 1354, 1377, 1387, 1405, 1417, 1433, 1449, 1530, 1538, 1588, 1652, 1656, 1854, 3035, 3075, 3101, 3113, 3149, 3179, 3220, 3236, 3238
Zero-point energy: 514 kJ/mol
Entropy at 298.15 K (vibrations below 60 cm^-1 counted as 60): 520.9 J/(mol K)
Rotational constants (GHz): 0.860, 0.226, 0.210

O=C1OC[C@@H](C2CC2)[C@H]1Oc1ccccc1, C13H14O3:

Frequencies (harmonic, cm-1): 29, 50, 74, 79, 104, 151, 173, 203, 234, 266, 288, 400, 404, 420, 445, 512, 540, 569, 621, 678, 698, 704, 737, 766, 789, 836, 840, 848, 876, 901, 911, 929, 949, 982, 999, 1003, 1007, 1020, 1048, 1053, 1061, 1079, 1094, 1106, 1141, 1142, 1171, 1198, 1202, 1206, 1212, 1226, 1254, 1268, 1278, 1308, 1323, 1339, 1362, 1369, 1402, 1455, 1476, 1492, 1521, 1525, 1534, 1640, 1650, 1844, 3033, 3074, 3097, 3143, 3146, 3148, 3184, 3187, 3192, 3203, 3211, 3219, 3231, 3244
Zero-point energy: 648 kJ/mol
Entropy at 298.15 K (vibrations below 60 cm^-1 counted as 60): 490.3 J/(mol K)
Rotational constants (GHz): 0.837, 0.364, 0.282

O=C1OC[C@@H](C2CC2)[C@H]1c1ccc([N+](=O)[O-])cc1, C13H13NO4:

Frequencies (harmonic, cm-1): 30, 39, 53, 60, 87, 119, 132, 164, 203, 220, 263, 300, 304, 335, 408, 417, 468, 505, 518, 542, 601, 640, 690, 704, 729, 740, 764, 771, 818, 836, 849, 852, 868, 883, 929, 940, 957, 969, 983, 996, 1019, 1036, 1053, 1071, 1079, 1086, 1125, 1134, 1136, 1172, 1187, 1200, 1205, 1220, 1229, 1244, 1253, 1289, 1325, 1326, 1345, 1364, 1387, 1401, 1445, 1450, 1475, 1520, 1526, 1538, 1586, 1651, 1655, 1848, 3024, 3055, 3072, 3138, 3141, 3145, 3148, 3177, 3212, 3229, 3235, 3235, 3242
Zero-point energy: 642 kJ/mol
Entropy at 298.15 K (vibrations below 60 cm^-1 counted as 60): 524.0 J/(mol K)
Rotational constants (GHz): 0.828, 0.243, 0.216